## Bond dissociation enthalpies of C=CC(=O)OCCC(=O)O (calculated, isolated molecules, 298.15 K, from a machine-learned potential, ±0.02 eV)

bond: radicals formed | bond dissociation enthalpy (eV)
- C-H: [CH]=CC(=O)OCCC(=O)O + hydrogen atom, [H] | 4.892
- C-H: C=[C]C(=O)OCCC(=O)O + hydrogen atom, [H] | 4.874
- O-H: C=CC(=O)OCCC([O])=O + hydrogen atom, [H] | 4.770
- C-O: C=CC(=O)OCC[C]=O + hydroxyl radical, [OH] | 4.758
- C-C: vinyl radical, [CH]=C + O=[C]OCCC(=O)O | 4.567
- C-O: C=C[C]=O + [O]CCC(=O)O | 4.330
- C-H: C=CC(=O)O[CH]CC(=O)O + hydrogen atom, [H] | 4.277
- C-H: C=CC(=O)OC[CH]C(=O)O + hydrogen atom, [H] | 4.161
- C-C: [CH2]COC(=O)C=C + O=[C]O | 4.050
- C-O: C=CC([O])=O + [CH2]CC(=O)O | 3.877
- C-C: [CH2]OC(=O)C=C + [CH2]C(=O)O | 3.696